Computed geometry (isolated molecules, Å, at the energy minimum)

46
C13H22BN5O5
H -0.0591 -2.0554 -2.2584
C -2.3261 1.1216 2.6421
N -1.3108 2.3361 -0.9309
H -1.1143 2.6992 3.5049
N 3.1086 -1.3576 -5.7205
H -4.1663 2.2655 2.7514
H -3.8553 1.5672 1.1620
H -1.1900 2.9046 -1.7507
C 3.4240 -2.2221 -4.7645
H -3.7116 0.0070 3.8755
C -3.3832 2.0385 2.0274
C -2.9710 -0.1850 3.0986
H 2.8057 -1.5068 3.4180
C -1.3142 0.7864 1.5636
O 0.9486 2.3213 -0.6727
C -1.6769 1.8241 3.8299
B 1.7936 -1.2456 1.7987
O 2.2334 -2.4033 1.2579
N -0.3785 1.8287 1.1313
N 2.7756 -2.4090 -3.6118
H 1.8944 -2.6177 0.3738
H 0.5751 0.8220 2.7592
H 0.4026 -0.1028 -4.1638
C 2.0252 -0.6070 -5.4893
H 4.2950 -2.8405 -4.9319
H -1.0017 1.1560 4.3645
H -2.4451 2.1504 4.5313
C 1.7011 -1.6528 -3.3963
C 1.1262 -0.6099 -1.2264
O 1.5447 -2.9728 -1.3930
C -0.1567 2.1637 -0.1969
H -2.1643 2.4827 -0.4207
O 0.3201 -0.8279 -0.0658
H 2.3190 -3.2464 -1.9113
H 2.1641 -0.4556 -0.9335
C 0.1542 0.6437 1.7806
H -2.9334 2.9835 1.7161
C 1.0016 -1.8628 -2.0749
C 1.2756 -0.7161 -4.3318
H 0.7830 0.2720 -1.7666
O 2.1926 -0.8672 3.0541
N 0.9301 -0.3259 1.1016
H 1.7575 0.1009 -6.2624
H -2.2212 -0.8654 3.5038
H -1.6997 0.1671 0.7586
H -3.4721 -0.6869 2.2694
SMILES: CC(C)(C)[C@@H]1[C@@H](N(OC[C@H](O)c2ccncn2)B(O)O)N1C(N)=O

46
C13H22BN5O5
H 0.9938 1.6917 1.7272
H -2.4754 2.2007 0.3247
C 1.9433 -2.3184 -2.1290
O 0.2054 -1.3055 -0.2089
H 1.4818 -4.7931 -4.3587
H 3.4161 -1.7119 -0.7299
N 1.6594 -1.2834 -2.9272
C 0.2341 1.7871 2.5021
H 1.7076 0.0654 -0.6657
H -0.4539 4.4268 2.4615
O -1.9759 -1.0567 2.6610
H -2.1537 -1.6122 3.4187
H 2.1141 -4.4523 -1.9436
C -2.1546 2.3592 2.9864
H 1.1071 -0.7371 -4.8319
H -2.1593 0.0100 -0.5084
C -1.0403 2.4106 1.9429
C 1.3368 -1.5766 -4.1876
H -3.0529 2.8582 2.6195
C 2.3641 -2.0084 -0.7041
H -1.6346 4.3465 1.1449
O 2.2764 -3.1499 0.1204
C 1.5414 -3.8030 -3.9259
C -1.3630 0.3661 0.1407
C 1.5627 -0.8663 -0.1216
C -1.5444 1.7564 0.6688
H 0.0489 0.8047 2.9314
H -0.4615 -3.1450 2.8020
N -0.4354 1.1300 -2.6699
C -0.7533 3.8687 1.5735
N 1.2618 -2.7824 -4.7416
H 1.3890 -3.1553 0.5021
N -0.6021 1.4864 -0.3965
C 1.8912 -3.6248 -2.5976
H 0.2475 0.4158 -2.4664
H 0.6270 2.4306 3.2906
H -1.8364 2.8698 3.8963
H -2.4074 1.3297 3.2342
H 0.0492 3.9272 0.8382
H -0.5069 1.4733 -3.6093
O -1.5560 2.9552 -1.9051
C -0.9249 1.9403 -1.6991
N -0.5995 -0.6608 0.7527
B -0.9652 -1.4906 1.8461
H 1.8356 -0.7316 0.9244
O -0.2382 -2.6448 2.0182
SMILES: CC(C)(C)[C@@H]1[C@H](N(OC[C@@H](O)c2ccncn2)B(O)O)N1C(N)=O

38
C12H23NO2
H 0.0199 1.4809 2.3821
H -0.3225 1.2080 -2.8731
C -2.1317 -0.9891 -0.9951
H -0.3798 -2.4363 0.6735
C 1.9516 0.6349 2.0619
H -3.1444 0.8510 1.9596
H 2.6587 1.4564 -1.8053
O -2.2617 -1.1858 2.2801
H -0.5164 1.3587 -0.0599
C 0.4675 0.4863 2.3276
H -2.0186 -1.8068 -0.2877
H -1.8027 1.5316 -1.9484
H -0.5128 -1.8098 -2.9054
O -2.2757 0.9218 1.5443
C 0.2356 -1.7731 1.2736
H 0.9549 -0.9206 -2.5094
C 2.1301 1.3256 0.7248
H 0.2002 -2.1363 2.2994
C -0.8082 -0.3173 -1.3856
C -1.6955 -0.2908 1.7077
H -2.8416 -0.2707 -0.5876
H -1.7941 0.2971 -3.2060
H 1.2602 -1.8489 0.9175
C -0.0689 0.3641 -0.1708
H 1.9195 -0.3819 -0.5428
C 0.0587 -1.3688 -2.0869
C 1.4407 0.5940 -0.4280
H 0.2850 -0.0073 3.2847
C -0.2568 -0.3264 1.2203
C -1.1950 0.7542 -2.4162
H 2.4438 -0.3394 2.0563
H 1.7130 2.3372 0.7839
H 0.3475 -2.1778 -1.4167
N 1.6628 1.3081 -1.6893
H 1.2527 2.2338 -1.6227
H 3.1889 1.4331 0.4772
H 2.4140 1.2171 2.8600
H -2.5789 -1.4068 -1.8978
SMILES: CC(C)(C)[C@@H]1[C@@H](N)CCC[C@@]1(C)C(=O)O

38
C12H23NO2
C -1.6257 -2.2400 -0.1070
C -0.9754 -1.1805 -2.2131
C 0.6939 1.0015 -0.3776
H 1.8320 0.4748 -3.3297
O 1.7820 0.2784 -2.3858
H 2.7725 0.3991 -0.2200
C 0.2277 -0.7501 1.4692
H -2.4704 -2.6294 -0.6757
C 1.6176 -0.4768 2.0367
H -0.7892 -0.2747 -2.7849
O 0.3615 1.9865 -2.5763
H -0.8241 -2.9793 -0.1540
H -1.9452 -2.1501 0.9311
H 2.5009 2.1246 -0.0208
H 0.9050 -1.1086 -0.4723
H -0.1481 -1.8723 -2.3735
H 1.4671 1.6635 2.2307
C -1.1881 -0.9009 -0.7183
C 2.1108 1.1371 0.2359
H 0.4289 3.0968 0.0217
H -1.6954 -0.2890 2.0318
N -0.7536 -0.0152 2.2768
H -1.0455 2.3163 -0.4932
C 2.1063 0.9296 1.7400
H 0.0758 -1.8300 1.5557
H -1.8805 -1.6317 -2.6228
H 3.1153 1.0656 2.1319
H -3.2785 -0.4354 -0.9092
H -0.4469 2.0359 1.1435
H -2.2336 0.9214 -1.2917
C 0.8904 1.1608 -1.8761
H 1.6010 -0.6698 3.1126
C -2.3629 0.0803 -0.6140
C 0.1525 -0.4338 -0.0457
H 2.3153 -1.1960 1.5985
C -0.1558 2.1804 0.1090
H -2.5073 0.4813 0.3868
H -0.6303 -0.2703 3.2495
SMILES: CC(C)(C)[C@@H]1[C@H](N)CCC[C@@]1(C)C(=O)O

38
C12H23NO2
H 0.7849 2.0168 -2.9764
H -2.7380 -1.3910 -1.3668
C 0.8359 0.9084 -1.1265
H -0.5999 -1.8070 2.4875
H -2.0521 -1.0815 3.1423
H -2.4004 0.3468 -1.3971
C 1.6464 -0.2482 -1.7153
H 2.4154 2.3273 -1.4703
H -0.5603 2.3922 -1.9008
H 1.0068 -0.9891 -2.1939
C -1.9479 -0.6449 -1.4158
H -0.0875 0.4281 3.5036
H -2.4889 -1.9616 0.8580
H 1.8397 -0.3742 2.6283
O 0.7030 -2.5144 0.3869
C -0.5730 0.3542 2.5266
H 1.2811 2.8512 -0.2314
H 0.8229 1.6074 1.5468
C -0.1485 0.4715 0.0206
O -0.6939 -2.9588 -1.2494
H -0.5548 0.8952 -2.8321
C -1.0111 -0.8200 -0.2143
H 1.0197 -1.7497 0.9415
H 2.3225 0.1406 -2.4784
C 0.0700 1.5837 -2.2754
H 2.5052 1.6337 0.1355
C 1.8127 1.9851 -0.6290
C -1.2929 -0.9735 2.3667
H -1.4392 -0.7951 -2.3622
C 0.4674 0.5813 1.4366
H -2.7045 -0.2235 0.9526
H -1.3015 1.1672 2.4758
H 2.2488 -0.7682 -0.9715
N 1.5753 -0.3654 1.6511
C -0.2951 -2.1750 -0.4226
H 2.3952 -0.0935 1.1248
C -1.9553 -1.0206 1.0012
H -0.9082 1.2644 0.0429
SMILES: CC(C)(C)[C@@H]1[C@H](N)CCC[C@]1(C)C(=O)O

30
C8H16N2O3S
C 1.8694 -0.1603 -0.8340
H -0.2999 -2.2630 1.7073
O -2.2078 -1.5357 0.2411
H 1.7632 -1.2414 -0.9065
C -3.0439 -0.8066 -0.6020
S -2.9802 0.9687 -0.2380
H -4.0689 -1.1139 -0.4110
C -0.7999 -1.3443 -0.0097
C 1.1559 0.3783 0.4078
O -0.9181 0.3016 -2.5250
N -0.0990 -2.3501 0.7184
H -0.6235 -1.4984 -1.0744
H 1.7944 -1.3325 1.6065
H -0.9868 2.1361 0.0585
O -0.4594 2.3915 -2.1936
H 2.8389 0.0829 1.7164
C -1.1975 1.1550 -0.3508
H -0.4379 -3.2574 0.4265
H 2.9335 0.0659 -0.7553
H 0.8938 2.3107 1.3847
H 2.4754 2.0547 0.6597
H -0.7292 0.2034 1.4339
H 1.5085 0.2892 -1.7578
N -0.8188 1.2904 -1.8117
H -2.7918 -0.9622 -1.6514
H 1.1079 2.4411 -0.3696
C 1.4079 1.8879 0.5182
H 1.2933 0.0757 2.5603
C 1.8023 -0.2491 1.6501
C -0.3821 0.0815 0.4013
SMILES: CC(C)(C)[C@@H]1[C@@H](N)OCS[C@@H]1[N+](=O)[O-]